Reaction thermochemistry, computed (gas phase, 298.15 K, ±0.03 eV)

| reaction | type | ΔH (eV) | ΔG (eV) | log10 K |
| --- | --- | --- | --- | --- |
| O=C(CBr)NCBr + methane (C) -> bromomethane (CBr) + CC(=O)NCBr | exchange of groups with methane | 0.072 | -0.014 | 0.2 |
| O=C(CBr)NCBr + hydrogen chloride (Cl) -> O=C(CBr)NCCl + hydrogen bromide (Br) | exchange of bromine for chlorine | 0.093 | 0.088 | -1.5 |
| N#Cc1cc2ccc(F)cc2o1 + chlorine (ClCl) -> N#Cc1cc2c(Cl)cc(F)cc2o1 + hydrogen chloride (Cl) | chlorination of the aromatic ring | -1.219 | -1.200 | 20.3 |
| N#Cc1cc2ccc(F)cc2o1 + water (O) -> NC(=O)c1cc2ccc(F)cc2o1 | addition of water to the C≡N bond | -0.988 | -0.513 | 8.7 |
| CC(C)(C)c1c[nH]c2cc([N+](=O)[O-])ccc12 + chlorine (ClCl) -> CC(C)(CCl)c1c[nH]c2cc([N+](=O)[O-])ccc12 + hydrogen chloride (Cl) | chlorination of a saturated carbon | -1.230 | -1.200 | 20.3 |
| CC(C)(C)c1c[nH]c2cc([N+](=O)[O-])ccc12 + methane (C) -> isobutane (CC(C)C) + Cc1c[nH]c2cc([N+](=O)[O-])ccc12 | exchange of groups with methane | 0.170 | 0.058 | -1.0 |
| OCCSc1ncns1 + methane (C) -> ethanol (CCO) + CSc1ncns1 | exchange of groups with methane | 0.184 | 0.058 | -1.0 |
| OCCSc1ncns1 + chlorine (ClCl) -> OC(Cl)CSc1ncns1 + hydrogen chloride (Cl) | chlorination of a saturated carbon | -1.500 | -1.452 | 24.5 |
| CC(=O)OC1CCN(S)CC1 + chlorine (ClCl) -> CC(=O)OC1CCN(S)C(Cl)C1 + hydrogen chloride (Cl) | chlorination of a saturated carbon | -1.498 | -1.464 | 24.8 |
| CC(=O)OC1CCN(S)CC1 + water (O) -> acetic acid (CC(=O)O) + OC1CCN(S)CC1 | hydrolysis of the C(=O)-O bond | 0.186 | 0.130 | -2.2 |
| O=P(O)(O)C=CCO + chlorine (ClCl) -> O=P(O)(O)C=CC(O)Cl + hydrogen chloride (Cl) | chlorination of a saturated carbon | -1.253 | -1.290 | 21.8 |
| O=P(O)(O)C=CCO + methane (C) -> CC=CP(=O)(O)O + methanol (CO) | exchange of groups with methane | 0.331 | 0.175 | -3.0 |
| COC(=O)c1cccc2cc(CN)[nH]c12 + chlorine (ClCl) -> NCc1cc2cccc(C(=O)OCCl)c2[nH]1 + hydrogen chloride (Cl) | chlorination of a saturated carbon | -1.231 | -1.189 | 20.1 |
| COC(=O)c1cccc2cc(CN)[nH]c12 + methane (C) -> methylamine (CN) + COC(=O)c1cccc2cc(C)[nH]c12 | exchange of groups with methane | 0.190 | 0.097 | -1.6 |
| CCC(OC(C)=O)C(=O)NCOC + chlorine (ClCl) -> CCC(Cl)(OC(C)=O)C(=O)NCOC + hydrogen chloride (Cl) | chlorination of a saturated carbon | -1.226 | -1.168 | 19.7 |
| CCC(OC(C)=O)C(=O)NCOC + water (O) -> CCC(OC(C)=O)C(=O)O + COCN | hydrolysis of the C(=O)-N bond | 0.259 | 0.178 | -3.0 |